Reaction enthalpies from bond strengths, calculated (isolated molecules, 298.15 K, bond dissociation enthalpies in kcal/mol, ±0.5 kcal/mol):

CC(C)(C)CC(=O)C=CCCO + ClCl (chlorine) → CC(C)(C)Cl + O=C(C=CCCO)CCl; broken C-C in CC(C)(C)CC(=O)C=CCCO 80.0, Cl-Cl in ClCl (chlorine) 57.8; formed C-Cl in CC(C)(C)Cl 85.4, C-Cl in O=C(C=CCCO)CCl 75.3; ΔH 137.8 - 160.7 = -22.9 kcal/mol

CSC1CN1C + OO (hydrogen peroxide) → CSC1CN1CO + O (water); broken C-H in CSC1CN1C 96.2, O-O in OO (hydrogen peroxide) 50.1; formed C-O in CSC1CN1CO 94.2, H-O in O (water) 118.6; ΔH 146.3 - 212.8 = -66.5 kcal/mol

CC=CCc1ccccc1 + [H][H] (hydrogen) → C=CCc1ccccc1 (allylbenzene) + C (methane); broken C-C in CC=CCc1ccccc1 101.8, H-H in [H][H] (hydrogen) 104.1; formed C-H in C=CCc1ccccc1 (allylbenzene) 111.5, C-H in C (methane) 104.7; ΔH 205.9 - 216.2 = -10.3 kcal/mol

N#Cc1cscc1C(=O)O + F (hydrogen fluoride) → O=C(O)F + N#Cc1ccsc1; broken C-C in N#Cc1cscc1C(=O)O 108.3, F-H in F (hydrogen fluoride) 136.3; formed C-F in O=C(O)F 121.6, C-H in N#Cc1ccsc1 117.3; ΔH 244.6 - 238.9 = 5.7 kcal/mol

C#Cc1ccc2ccccc2c1 + OO (hydrogen peroxide) → O (water) + C#Cc1ccc2cccc(O)c2c1; broken H-C in C#Cc1ccc2ccccc2c1 113.3, O-O in OO (hydrogen peroxide) 50.1; formed H-O in O (water) 118.6, C-O in C#Cc1ccc2cccc(O)c2c1 112.1; ΔH 163.4 - 230.7 = -67.3 kcal/mol